**Isomers of C18H30F2N2OS (calculated, gas phase, 298.15 K, machine-learned potential, ±1.4 kJ/mol)**

isomer: enthalpy above the lowest of these (kJ/mol)
- CC(=O)N[C@H]1C[C@@H](C[C@H]2[C@H](S)[C@H](F)C[C@H]3CCC[C@@H]32)[C@@H](F)N[C@@H]1C: 0
- CC(=O)N[C@H]1C[C@H](C[C@H]2[C@H](S)[C@H](F)C[C@@H]3CCC[C@@H]32)[C@H](F)N[C@H]1C: 10
- CC(=O)N[C@H]1C[C@H](C[C@H]2[C@@H](S)[C@H](F)C[C@H]3CCC[C@H]32)[C@@H](F)N[C@H]1C: 11
- CC(=O)N[C@H]1C[C@@H](C[C@H]2[C@@H](S)[C@@H](F)C[C@H]3CCC[C@@H]32)[C@H](F)N[C@H]1C: 15